**Reaction enthalpies from bond strengths (computed, gas phase, 298.15 K, bond dissociation enthalpies in kcal/mol, ±0.5 kcal/mol)**

CC(=O)N1CCCC1=O + chlorine, ClCl -> hydrogen chloride, Cl + CC(=O)N1CC(Cl)CC1=O
Broken: H-C in CC(=O)N1CCCC1=O 98.2, Cl-Cl in chlorine, ClCl 57.8
Formed: H-Cl in hydrogen chloride, Cl 103.0, C-Cl in CC(=O)N1CC(Cl)CC1=O 82.0
ΔH = 156.0 - 185.0 = -29.0 kcal/mol